Computed effects of one substituent (isolated molecules, 298.15 K, ±0.5 kcal/mol):

Bond dissociation enthalpy:

| substituent | molecule | product | bond dissociation enthalpy (kcal/mol) |
| --- | --- | --- | --- |
| tert-butyl | CSc1ccncc1C(C)(C)C | CSc1[c]cncc1C(C)(C)C + [H] | 109.3 |
| cyclopropyl | CSc1ccncc1C1CC1 | CSc1[c]cncc1C1CC1 + [H] | 111.3 |
| acetamido | CSc1ccncc1NC(C)=O | CSc1[c]cncc1NC(C)=O + [H] | 111.9 |
| methylthio | CSc1ccncc1SC | CSc1[c]cncc1SC + [H] | 112.0 |
| methoxy | COc1cnccc1SC | COc1cnc[c]c1SC + [H] | 112.1 |
| ethyl | CCc1cnccc1SC | CCc1cnc[c]c1SC + [H] | 112.1 |
| aminomethyl | CSc1ccncc1CN | CSc1[c]cncc1CN + [H] | 112.2 |
| benzyl | CSc1ccncc1Cc1ccccc1 | CSc1[c]cncc1Cc1ccccc1 + [H] | 112.2 |
| vinyl | C=Cc1cnccc1SC | C=Cc1cnc[c]c1SC + [H] | 112.3 |
| methylsulfonyl | CSc1ccncc1S(C)(=O)=O | CSc1[c]cncc1S(C)(=O)=O + [H] | 112.4 |
| formyl | CSc1ccncc1C=O | CSc1[c]cncc1C=O + [H] | 112.5 |
| H | CSc1ccncc1 | CSc1[c]cncc1 + [H] | 112.7 |
| hydroxy | CSc1ccncc1O | CSc1[c]cncc1O + [H] | 113.2 |
| acetoxy | CSc1ccncc1OC(C)=O | CSc1[c]cncc1OC(C)=O + [H] | 113.3 |
| mercapto | CSc1ccncc1S | CSc1[c]cncc1S + [H] | 113.4 |
| phenyl | CSc1ccncc1-c1ccccc1 | CSc1[c]cncc1-c1ccccc1 + [H] | 113.6 |
| carbamoyl | CSc1ccncc1C(N)=O | CSc1[c]cncc1C(N)=O + [H] | 113.8 |
| ethynyl | C#Cc1cnccc1SC | C#Cc1cnc[c]c1SC + [H] | 114.0 |
| trifluoromethyl | CSc1ccncc1C(F)(F)F | CSc1[c]cncc1C(F)(F)F + [H] | 114.2 |
| nitro | CSc1ccncc1[N+](=O)[O-] | CSc1[c]cncc1[N+](=O)[O-] + [H] | 114.3 |

Proton affinity:

| substituent | molecule | product | proton affinity (kcal/mol) |
| --- | --- | --- | --- |
| nitro | O=C(NC[N+](=O)[O-])c1cccc(C(F)(F)F)c1 | O=[N+]([O-])CNC(=[OH+])c1cccc(C(F)(F)F)c1 | 200.9 |
| cyano | N#CCNC(=O)c1cccc(C(F)(F)F)c1 | N#CCNC(=[OH+])c1cccc(C(F)(F)F)c1 | 201.2 |
| fluoro | O=C(NCF)c1cccc(C(F)(F)F)c1 | [OH+]=C(NCF)c1cccc(C(F)(F)F)c1 | 203.2 |
| trifluoromethyl | O=C(NCC(F)(F)F)c1cccc(C(F)(F)F)c1 | [OH+]=C(NCC(F)(F)F)c1cccc(C(F)(F)F)c1 | 204.1 |
| chloro | O=C(NCCl)c1cccc(C(F)(F)F)c1 | [OH+]=C(NCCl)c1cccc(C(F)(F)F)c1 | 204.4 |
| methylsulfonyl | CS(=O)(=O)CNC(=O)c1cccc(C(F)(F)F)c1 | CS(=O)(=O)CNC(=[OH+])c1cccc(C(F)(F)F)c1 | 208.1 |
| hydroxy | O=C(NCO)c1cccc(C(F)(F)F)c1 | OCNC(=[OH+])c1cccc(C(F)(F)F)c1 | 209.3 |
| formyl | O=CCNC(=O)c1cccc(C(F)(F)F)c1 | O=CCNC(=[OH+])c1cccc(C(F)(F)F)c1 | 209.9 |
| carboxy | O=C(O)CNC(=O)c1cccc(C(F)(F)F)c1 | O=C(O)CNC(=[OH+])c1cccc(C(F)(F)F)c1 | 210.5 |
| H | CNC(=O)c1cccc(C(F)(F)F)c1 | CNC(=[OH+])c1cccc(C(F)(F)F)c1 | 211.6 |
| amino | NCNC(=O)c1cccc(C(F)(F)F)c1 | NCNC(=[OH+])c1cccc(C(F)(F)F)c1 | 212.8 |
| methyl | CCNC(=O)c1cccc(C(F)(F)F)c1 | CCNC(=[OH+])c1cccc(C(F)(F)F)c1 | 213.0 |
| dimethylamino | CN(C)CNC(=O)c1cccc(C(F)(F)F)c1 | CN(C)CNC(=[OH+])c1cccc(C(F)(F)F)c1 | 213.4 |
| ethyl | CCCNC(=O)c1cccc(C(F)(F)F)c1 | CCCNC(=[OH+])c1cccc(C(F)(F)F)c1 | 213.8 |
| acetyl | CC(=O)CNC(=O)c1cccc(C(F)(F)F)c1 | CC(=O)CNC(=[OH+])c1cccc(C(F)(F)F)c1 | 213.9 |
| isopropyl | CC(C)CNC(=O)c1cccc(C(F)(F)F)c1 | CC(C)CNC(=[OH+])c1cccc(C(F)(F)F)c1 | 214.2 |
| tert-butyl | CC(C)(C)CNC(=O)c1cccc(C(F)(F)F)c1 | CC(C)(C)CNC(=[OH+])c1cccc(C(F)(F)F)c1 | 214.9 |
| acetoxy | CC(=O)OCNC(=O)c1cccc(C(F)(F)F)c1 | CC(=O)OCNC(=[OH+])c1cccc(C(F)(F)F)c1 | 216.0 |
| carbamoyl | NC(=O)CNC(=O)c1cccc(C(F)(F)F)c1 | NC(=O)CNC(=[OH+])c1cccc(C(F)(F)F)c1 | 219.1 |
| acetamido | CC(=O)NCNC(=O)c1cccc(C(F)(F)F)c1 | CC(=O)NCNC(=[OH+])c1cccc(C(F)(F)F)c1 | 222.1 |

| substituent | molecule | product | proton affinity (kcal/mol) |
| --- | --- | --- | --- |
| nitro | CC(=O)c1cccc(NC[N+](=O)[O-])c1 | CC(=O)c1cccc([NH2+]C[N+](=O)[O-])c1 | 200.1 |
| cyano | CC(=O)c1cccc(NCC#N)c1 | CC(=O)c1cccc([NH2+]CC#N)c1 | 203.7 |
| chloro | CC(=O)c1cccc(NCCl)c1 | CC(=O)c1cccc([NH2+]CCl)c1 | 206.3 |
| methylsulfonyl | CC(=O)c1cccc(NCS(C)(=O)=O)c1 | CC(=O)c1cccc([NH2+]CS(C)(=O)=O)c1 | 208.4 |
| hydroxy | CC(=O)c1cccc(NCO)c1 | CC(=O)c1cccc([NH2+]CO)c1 | 213.0 |
| formyl | CC(=O)c1cccc(NCC=O)c1 | CC(=O)c1cccc([NH2+]CC=O)c1 | 213.5 |
| carboxy | CC(=O)c1cccc(NCC(=O)O)c1 | CC(=O)c1cccc([NH2+]CC(=O)O)c1 | 214.3 |
| acetoxy | CC(=O)OCNc1cccc(C(C)=O)c1 | CC(=O)OC[NH2+]c1cccc(C(C)=O)c1 | 215.0 |
| ethynyl | C#CCNc1cccc(C(C)=O)c1 | C#CC[NH2+]c1cccc(C(C)=O)c1 | 215.4 |
| H | CNc1cccc(C(C)=O)c1 | C[NH2+]c1cccc(C(C)=O)c1 | 216.0 |
| methylthio | CSCNc1cccc(C(C)=O)c1 | CSC[NH2+]c1cccc(C(C)=O)c1 | 216.3 |
| methyl | CCNc1cccc(C(C)=O)c1 | CC[NH2+]c1cccc(C(C)=O)c1 | 218.9 |
| carbamoyl | CC(=O)c1cccc(NCC(N)=O)c1 | CC(=O)c1cccc([NH2+]CC(N)=O)c1 | 219.4 |
| ethyl | CCCNc1cccc(C(C)=O)c1 | CCC[NH2+]c1cccc(C(C)=O)c1 | 220.2 |
| isopropyl | CC(=O)c1cccc(NCC(C)C)c1 | CC(=O)c1cccc([NH2+]CC(C)C)c1 | 220.9 |
| phenyl | CC(=O)c1cccc(NCc2ccccc2)c1 | CC(=O)c1cccc([NH2+]Cc2ccccc2)c1 | 221.2 |
| dimethylamino | CC(=O)c1cccc(NCN(C)C)c1 | CC(=O)c1cccc([NH2+]CN(C)C)c1 | 221.2 |
| tert-butyl | CC(=O)c1cccc(NCC(C)(C)C)c1 | CC(=O)c1cccc([NH2+]CC(C)(C)C)c1 | 222.2 |
| hydroxymethyl | CC(=O)c1cccc(NCCO)c1 | CC(=O)c1cccc([NH2+]CCO)c1 | 222.4 |
| benzyl | CC(=O)c1cccc(NCCc2ccccc2)c1 | CC(=O)c1cccc([NH2+]CCc2ccccc2)c1 | 222.8 |